## Computed isomers of C9H14ClN5O2 (isolated molecules, 298.15 K, machine-learned potential, ±3 kJ/mol)

isomer	ΔH relative to the lowest isomer listed (kJ/mol)
Cc1nc(C(N)=O)c(N)n1/C(Cl)=C(/N)CCO	0.0
CC(=O)[C@@H]([C@@H]1CCN[C@H](C)O1)n1nnc(Cl)n1	242.0